# Enthalpies of isomers of C6H12S2 (calculated, isolated molecules, 298.15 K, ±0.18 kcal/mol)

{"isomer": "S[C@H]1CCCC[C@H]1S", "delta_h_relative_to_the_lowest_isomer_listed_kcal_per_mol": 0.6}
{"isomer": "S[C@H]1CCCC[C@@H]1S", "delta_h_relative_to_the_lowest_isomer_listed_kcal_per_mol": 0.0}